Computed vibrations (isolated molecules, harmonic):

CC(=O)OCSC(=O)CC(=O)O, C6H8O5S

Frequencies (harmonic, cm-1): 25, 49, 55, 70, 84, 98, 122, 163, 251, 270, 321, 359, 400, 460, 485, 540, 588, 604, 642, 661, 741, 776, 829, 838, 886, 952, 974, 1014, 1041, 1073, 1080, 1198, 1251, 1267, 1299, 1342, 1354, 1412, 1436, 1439, 1472, 1481, 1487, 1729, 1816, 1842, 3049, 3068, 3090, 3134, 3144, 3181, 3185, 3565
Zero-point energy: 91.1 kcal/mol
Entropy at 298.15 K (vibrations below 60 cm^-1 counted as 60): 484.5 J/(mol K)
Rotational constants (GHz): 1.964, 0.367, 0.349

CC(=O)OCSC(=O)CC(C)C, C8H14O3S

Frequencies (harmonic, cm-1): 12, 37, 40, 47, 64, 84, 113, 149, 200, 229, 256, 266, 331, 345, 374, 406, 424, 469, 501, 556, 604, 663, 750, 770, 836, 843, 887, 936, 964, 973, 983, 1014, 1043, 1069, 1072, 1127, 1169, 1205, 1253, 1261, 1312, 1317, 1354, 1374, 1394, 1409, 1410, 1425, 1456, 1464, 1482, 1488, 1494, 1502, 1512, 1517, 1756, 1806, 3028, 3029, 3030, 3056, 3067, 3079, 3100, 3103, 3107, 3114, 3117, 3146, 3180, 3184
Zero-point energy: 134.6 kcal/mol
Entropy at 298.15 K (vibrations below 60 cm^-1 counted as 60): 513.7 J/(mol K)
Rotational constants (GHz): 2.245, 0.308, 0.306

CC(=O)OCSC(=O)CCC#N, C7H9NO3S

Frequencies (harmonic, cm-1): 17, 35, 40, 57, 70, 85, 119, 156, 200, 253, 304, 336, 361, 395, 467, 493, 527, 554, 605, 663, 719, 747, 833, 839, 940, 965, 1002, 1006, 1023, 1071, 1074, 1088, 1212, 1255, 1260, 1312, 1356, 1367, 1390, 1411, 1456, 1465, 1472, 1481, 1488, 1755, 1808, 2301, 3058, 3066, 3081, 3106, 3111, 3133, 3144, 3183, 3185
Zero-point energy: 98.5 kcal/mol
Entropy at 298.15 K (vibrations below 60 cm^-1 counted as 60): 495.4 J/(mol K)
Rotational constants (GHz): 2.380, 0.324, 0.319